## Enthalpies of homolysis, calculated (gas phase, 298.15 K, ±0.4 kcal/mol)

### NC(=O)CN=CCS

| bond | radicals formed | enthalpy of homolysis (kcal/mol) |
| --- | --- | --- |
| N-H | [NH]C(=O)CN=CCS + [H] | 116.1 |
| C-N | [NH2] + O=[C]CN=CCS | 101.7 |
| C-H | NC(=O)CN=[C]CS + [H] | 99.7 |
| S-H | NC(=O)CN=CC[S] + [H] | 87.8 |
| C-C | [CH]=NCC(N)=O + [CH2]S | 85.4 |
| C-H | NC(=O)CN=C[CH]S + [H] | 83.8 |
| C-H | NC(=O)[CH]N=CCS + [H] | 83.7 |
| C-C | N[C]=O + [CH2]N=CCS | 76.6 |
| C-N | [CH2]C(N)=O + [N]=CCS | 74.2 |
| C-S | [CH2]C=NCC(N)=O + [SH] | 63.2 |

### FCC=CCl

| bond | radicals formed | enthalpy of homolysis (kcal/mol) |
| --- | --- | --- |
| C-H | FC[C]=CCl + [H] | 110.7 |
| C-H | FCC=[C]Cl + [H] | 109.1 |
| C-C | [CH2]F + [CH]=CCl | 102.4 |
| C-F | [F] + [CH2]C=CCl | 94.9 |
| C-Cl | [CH]=CCF + [Cl] | 94.8 |
| C-H | F[CH]C=CCl + [H] | 83.5 |